Bond lengths and angles, calculated (isolated molecules, atoms numbered as in the SMILES, hydrogens last):

**C=C[C@@H](CCO)C[C@@H](C=C)[Si](C)(C)C**

bond: length (Å)
C1=C2: 1.334
C2-C3: 1.499
C3-C4: 1.532
C4-C5: 1.520
C5-O6: 1.418
C3-C7: 1.537
C7-C8: 1.530
C8-C9: 1.498
C9=C10: 1.336
C8-Si11: 1.897
Si11-C12: 1.871
Si11-C13: 1.869
Si11-C14: 1.867
C1-H15: 1.081
C1-H16: 1.083
C2-H17: 1.088
C3-H18: 1.094
C4-H19: 1.094
C4-H20: 1.094
C5-H21: 1.096
C5-H22: 1.089
O6-H23: 0.960
C7-H24: 1.093
C7-H25: 1.095
C8-H26: 1.097
C9-H27: 1.085
C10-H28: 1.082
C10-H29: 1.080
C12-H30: 1.091
C12-H31: 1.090
C12-H32: 1.091
C13-H33: 1.091
C13-H34: 1.090
C13-H35: 1.091
C14-H36: 1.091
C14-H37: 1.091
C14-H38: 1.091

angle: value (degrees)
C1-C2-C3: 124.8
C2-C3-C4: 112.2
C2-C3-C7: 109.8
C4-C3-C7: 109.5
C3-C4-C5: 114.7
C4-C5-O6: 113.7
C3-C7-C8: 114.7
C7-C8-C9: 114.7
C7-C8-Si11: 111.3
C9-C8-Si11: 109.0
C8-C9-C10: 126.9
C8-Si11-C12: 109.0
C8-Si11-C13: 109.2
C8-Si11-C14: 109.4

**O=C(CO)NCC(F)(F)F**

bond: length (Å)
O1=C2: 1.216
C2-C3: 1.514
C3-O4: 1.418
C2-N5: 1.355
N5-C6: 1.433
C6-C7: 1.511
C7-F8: 1.331
C7-F9: 1.342
C7-F10: 1.336
C3-H11: 1.091
C3-H12: 1.091
O4-H13: 0.957
N5-H14: 1.006
C6-H15: 1.087
C6-H16: 1.089

angle: value (degrees)
O1-C2-C3: 120.6
O1-C2-N5: 124.4
C3-C2-N5: 115.0
C2-C3-O4: 110.3
C2-N5-C6: 121.3
N5-C6-C7: 111.5
C6-C7-F8: 112.3
C6-C7-F9: 111.1
C6-C7-F10: 110.5
F8-C7-F9: 107.3
F8-C7-F10: 108.0
F9-C7-F10: 107.5